Distorted molecules, calculated forces (eV/Å, ±0.009) and positions (Å). Atoms in the order of the SMILES, hydrogens last

C#CCCO/C=C\C(C)=O:

Energy above the relaxed shape: 0.34 eV

20
forces, positions
C 2.23 0.50 -4.94 0.90 0.25 -4.52
C -2.17 -0.31 4.13 0.40 0.10 -3.48
C 0.46 1.16 -0.44 -0.21 -0.01 -2.15
C -0.87 1.81 0.69 0.85 0.25 -1.10
O 0.58 0.07 0.97 0.17 0.10 0.15
C 0.26 0.03 -1.15 0.94 0.40 1.25
C 1.58 0.55 -0.14 0.56 0.26 2.54
C -1.53 -0.17 1.66 -0.69 -0.25 3.04
C 0.70 -1.25 -0.11 -1.79 -0.67 2.08
O 0.24 -0.07 -1.76 -0.87 -0.29 4.28
H -0.25 -0.02 0.76 1.32 0.34 -5.52
H 0.55 -0.46 -0.08 -1.04 0.72 -2.03
H -0.53 -1.04 0.24 -0.59 -0.98 -2.03
H 0.53 -0.47 -0.19 1.68 -0.42 -1.15
H -0.13 -1.07 -0.10 1.21 1.32 -1.17
H -0.68 -0.22 0.45 1.94 0.79 0.98
H -0.63 -0.26 -0.58 1.31 0.56 3.30
H 0.07 0.36 -0.29 -2.61 -1.06 2.69
H 0.03 -0.34 0.25 -2.08 0.15 1.41
H -0.45 1.19 0.64 -1.41 -1.53 1.44

CP(C)[C@H](Br)CB(O)O:

Energy above the relaxed shape: 6.29 eV

20
forces, positions
C 2.15 -4.84 3.54 1.48 1.25 2.03
P -2.04 0.24 -0.51 -0.10 0.61 1.58
C 3.26 -4.50 -5.39 -0.75 2.23 0.78
C -1.97 9.36 -1.46 0.16 -0.64 0.18
Br 1.53 0.48 -0.47 1.31 0.27 -1.18
C 1.11 -8.63 2.65 -0.98 -0.82 -0.68
B -10.57 12.85 -6.44 -0.43 -1.94 -1.78
O 0.64 0.61 1.79 -1.02 -1.87 -3.13
O 8.15 -15.64 0.72 0.09 -2.86 -1.31
H -0.64 0.79 0.58 1.53 1.78 2.96
H 1.62 1.65 -2.78 2.20 1.60 1.42
H -2.05 2.08 -1.09 2.18 0.26 2.46
H -2.44 0.13 2.02 0.17 2.43 -0.02
H -0.01 0.65 0.69 -1.65 2.02 0.20
H -0.52 3.10 2.90 -0.70 2.76 1.61
H 3.72 -5.57 2.18 0.81 -1.21 0.58
H 0.14 -0.54 -0.95 -1.71 -1.29 0.06
H -2.49 5.63 -2.25 -1.54 -0.12 -1.01
H 1.05 -1.10 0.13 -1.62 -1.09 -3.21
H -0.64 3.25 4.13 0.27 -3.64 -2.23

NC[C@H]1CCC1=O:

Energy above the relaxed shape: 0.10 eV

16
forces, positions
N -0.57 0.27 -0.84 1.15 -0.59 1.50
C -0.57 -0.01 0.46 1.56 -0.10 0.17
C 0.39 -0.41 0.08 0.32 0.29 -0.62
C -0.43 1.24 -0.39 -0.80 -0.76 -0.88
C 1.72 -0.48 0.39 -1.90 0.30 -0.45
C -1.26 -0.36 -0.45 -0.71 1.12 0.11
O 0.28 0.45 0.46 -0.64 1.96 0.95
H 0.74 -0.43 0.43 1.90 -1.04 1.96
H 0.06 0.08 -0.16 0.84 0.17 2.09
H 0.09 0.16 -0.07 2.24 0.75 0.23
H 0.03 -0.11 0.14 2.07 -0.89 -0.37
H -0.05 0.10 -0.13 0.62 0.79 -1.55
H 0.11 -0.37 0.21 -0.89 -1.07 -1.92
H -0.01 -0.47 0.06 -0.73 -1.56 -0.16
H -0.27 0.03 0.27 -2.64 -0.03 0.26
H -0.26 0.29 -0.46 -2.37 0.77 -1.29

CC#C[C@H](F)Cl:

Energy above the relaxed shape: 1.64 eV

10
forces, positions
C 0.70 -1.29 4.63 2.01 0.34 0.20
C 12.08 2.12 1.49 0.59 0.08 0.14
C -13.57 -2.12 -1.83 -0.47 -0.18 -0.08
C 2.08 -5.79 0.07 -1.95 -0.38 -0.19
F -0.20 1.17 -0.27 -2.23 -0.83 -1.47
Cl -1.53 2.74 0.42 -2.96 0.77 0.42
H 0.41 -0.75 -1.00 2.60 0.03 -0.62
H 0.30 1.38 0.11 2.15 1.38 0.32
H -1.42 1.14 -3.24 2.51 -0.13 1.28
H 1.16 1.41 -0.37 -2.28 -1.33 0.38

C=CCC(=O)C(=O)Oc1ccccc1:

Energy above the relaxed shape: 1.42 eV

24
forces, positions
C -0.01 0.02 0.00 2.82 2.11 -1.11
C 0.01 0.02 0.01 3.31 1.42 -0.07
C -0.01 -0.03 0.01 3.39 -0.08 -0.04
C -0.01 0.00 -0.03 2.27 -0.61 0.82
O 0.01 0.00 0.02 2.39 -1.02 1.95
C 0.03 0.02 0.03 0.88 -0.57 0.15
O -0.01 -0.01 0.00 0.74 -0.59 -1.05
O 0.13 0.09 -0.04 -0.10 -0.54 1.06
C 0.90 0.18 0.21 -1.41 -0.54 0.58
C 0.03 0.07 -0.02 -1.91 0.57 -0.08
C -0.16 0.91 -0.47 -3.23 0.56 -0.49
C -0.64 4.49 -2.27 -4.04 -0.54 -0.24
C -6.83 -9.50 2.26 -3.40 -1.47 0.39
C 4.72 1.30 0.87 -2.19 -1.65 0.84
H 0.00 -0.01 0.00 2.76 3.19 -1.08
H 0.00 0.00 0.00 2.47 1.60 -2.00
H 0.00 -0.01 0.00 3.64 1.94 0.82
H 0.00 0.00 -0.01 3.28 -0.49 -1.04
H 0.00 0.00 0.00 4.33 -0.42 0.40
H -0.02 -0.02 0.01 -1.26 1.42 -0.27
H 0.08 0.11 -0.02 -3.64 1.42 -1.01
H 0.13 -0.34 0.20 -5.07 -0.54 -0.56
H 2.03 2.78 -0.66 -4.15 -2.50 0.63
H -0.39 -0.08 -0.08 -1.76 -2.49 1.36

C[S@](=O)CC(=O)NCC1CC1:

Energy above the relaxed shape: 8.16 eV

24
forces, positions
C -3.09 -2.49 5.39 1.34 1.26 1.65
S 4.08 -0.10 0.02 1.78 -0.51 2.15
O -3.00 1.71 2.07 2.65 -1.24 1.01
C 2.47 -4.32 -1.28 0.14 -1.15 2.45
C -8.88 5.53 0.37 -0.56 -0.98 1.23
O 2.33 -1.74 1.77 -1.68 -0.31 1.11
N -2.02 -1.38 -7.68 -0.04 -1.34 0.17
C 8.05 -0.86 -0.84 -0.80 -1.12 -1.30
C 9.26 -3.99 2.88 -0.33 0.22 -1.92
C -3.66 1.25 -10.88 -1.05 1.08 -2.69
C -8.87 -5.43 6.06 -0.58 1.64 -1.52
H -1.69 0.42 -2.78 0.97 1.12 0.72
H 2.78 1.77 0.10 2.26 1.67 1.69
H 2.07 -0.88 -3.19 0.58 1.63 2.60
H 0.49 1.46 0.18 0.21 -2.29 2.54
H -1.34 1.51 1.95 -0.14 -0.83 3.38
H 3.75 -1.36 -0.53 0.88 -1.57 0.14
H -5.33 -0.39 1.21 -1.76 -1.04 -1.20
H -1.14 2.92 2.88 -0.43 -2.09 -2.12
H -3.50 -0.49 -0.26 0.93 0.21 -2.08
H 2.48 2.01 0.54 -2.16 0.64 -2.92
H -2.22 -1.47 2.94 -0.44 1.51 -3.76
H 2.92 1.41 -2.22 -1.59 1.40 -0.63
H 4.06 4.90 1.28 -0.10 2.40 -1.23